# Conformers, computed (gas phase, atoms numbered as in the SMILES, hydrogens last, machine-learned potential, ±0.1 kcal/mol)

## O=Cc1ccc2cccc(C(=O)O)c2c1

conformer: shape | relative energy (kcal/mol)
1: O1-C2-C3-C4 0°; C9-C10-C11-O12 -178°; C10-C11-O13-H22 -180° | 0.00
2: O1-C2-C3-C4 -1°; C9-C10-C11-O12 21°; C10-C11-O13-H22 178° | 1.59
3: O1-C2-C3-C4 -180°; C9-C10-C11-O12 179°; C10-C11-O13-H22 180° | 2.10
4: O1-C2-C3-C4 180°; C9-C10-C11-O12 25°; C10-C11-O13-H22 179° | 2.80
5: O1-C2-C3-C4 1°; C9-C10-C11-O12 45°; C10-C11-O13-H22 4° | 6.35

## O=Cc1ccc2cccc(C3CC3)c2c1

1: O1-C2-C3-C4 -1°; C9-C10-C11-C12 103° | 0.00
2: O1-C2-C3-C4 -180°; C9-C10-C11-C12 -32° | 0.83
3: O1-C2-C3-C4 0°; C9-C10-C11-C12 -142° | 3.78

## O=Cc1cccc2ccc(C(=O)O)cc12

1: O1-C2-C3-C4 -179°; C9-C10-C11-O12 1°; C10-C11-O13-H22 -180° | 0.00
2: O1-C2-C3-C4 -179°; C9-C10-C11-O12 -179°; C10-C11-O13-H22 -180° | 0.79
3: O1-C2-C3-C4 1°; C9-C10-C11-O12 0°; C10-C11-O13-H22 180° | 1.50
4: O1-C2-C3-C4 1°; C9-C10-C11-O12 179°; C10-C11-O13-H22 180° | 1.65
5: O1-C2-C3-C4 -178°; C9-C10-C11-O12 -11°; C10-C11-O13-H22 -3° | 4.58

## O=Cc1cccc2ccc(CO)cc12

1: O1-C2-C3-C4 -179°; C9-C10-C11-O12 55°; C10-C11-O12-H23 59° | 0.00
2: O1-C2-C3-C4 -179°; C9-C10-C11-O12 -39°; C10-C11-O12-H23 174° | 1.09
3: O1-C2-C3-C4 -3°; C9-C10-C11-O12 -164°; C10-C11-O12-H23 66° | 2.32
4: O1-C2-C3-C4 1°; C9-C10-C11-O12 179°; C10-C11-O12-H23 179° | 2.51
5: O1-C2-C3-C4 -1°; C9-C10-C11-O12 46°; C10-C11-O12-H23 -173° | 3.15

## O=Cc1cccc2ccc(Cl)cc12

conformer: shape; relative energy (kcal/mol)
1: O1-C2-C3-C4 -180°; 0.00
2: O1-C2-C3-C4 0°; 1.89

## O=[N+]([O-])c1ccc2cccc(S)c2c1

conformer: shape | relative energy (kcal/mol)
1: O1-N2-C4-C5 0°; C10-C11-S12-H20 -1° | 0.00
2: O1-N2-C4-C5 2°; C10-C11-S12-H20 132° | 0.22